Bond strengths of COC(=O)CSSC, calculated (gas phase, 298.15 K, ±1.9 kJ/mol)

bond: radicals formed; bond dissociation enthalpy (kJ/mol)
C-S: [CH2]C(=O)OC + CS[S]; 224
C-S: COC(=O)CS[S] + [CH3]; 254
S-S: COC(=O)C[S] + C[S]; 275
C-C: CO[C]=O + [CH2]SSC; 362
C-O: [CH3] + CSSCC([O])=O; 366
C-H: COC(=O)[CH]SSC + [H]; 370
C-H: [CH2]SSCC(=O)OC + [H]; 404
C-O: C[O] + CSSC[C]=O; 416
C-H: [CH2]OC(=O)CSSC + [H]; 416